Calculated positions (Å), relaxed molecules. Atoms in no particular order

atom x y z
H1 4.90 0.34 3.11
H2 3.24 0.16 -0.83
C3 -2.17 0.70 -1.27
H4 -0.97 -1.53 -1.92
O5 -2.33 -0.11 -3.50
H6 -5.14 2.07 -0.13
C7 1.87 -0.80 2.10
C8 -4.38 1.34 -0.33
C9 -0.39 -1.18 0.11
N10 -1.92 0.79 -2.79
H11 -1.88 -2.46 -0.73
H12 -1.21 1.03 -0.86
O13 -2.51 -0.57 -0.90
H14 1.15 -0.86 -1.26
H15 -3.07 2.69 -1.30
C16 0.88 -0.88 -0.21
C17 1.97 -0.57 0.73
H18 5.10 0.75 0.67
H19 0.97 -1.25 2.51
H20 2.82 -0.66 4.01
C21 4.08 0.09 2.44
C22 -1.41 -1.50 -0.92
C23 -3.26 1.68 -0.96
H24 -4.55 0.32 -0.01
C25 4.19 0.32 1.08
C26 2.91 -0.47 2.95
H27 -0.72 -1.19 1.14
C28 3.15 -0.01 0.23
O29 -1.33 1.79 -3.16

Bonds of each atom but hydrogen, with their lengths:
C3: N10 1.54, H12 1.09, O13 1.37, C23 1.50
O5: N10 1.22
C7: C17 1.39, H19 1.09, C26 1.38
C8: H6 1.07, C23 1.33, H24 1.08
C9: C16 1.34, C22 1.48, H27 1.08
N10: C3 1.54, O5 1.22, O29 1.22
O13: C3 1.37, C22 1.44
C16: C9 1.34, H14 1.08, C17 1.47
C17: C7 1.39, C16 1.47, C28 1.40
C21: H1 1.09, C25 1.38, C26 1.39
C22: H4 1.09, C9 1.48, H11 1.09, O13 1.44
C23: C3 1.50, C8 1.33, H15 1.08
C25: H18 1.09, C21 1.38, C28 1.38
C26: C7 1.38, H20 1.08, C21 1.39
C28: H2 1.08, C17 1.40, C25 1.38
O29: N10 1.22

Double bonds: C8=C23, C9=C16, N10=O29
Aromatic bonds: C7:C17, C7:C26, C17:C28, C21:C25, C21:C26, C25:C28

SMILES: C=C[C@@H](OC/C=C/c1ccccc1)[N+](=O)[O-]

Atoms in the order of the SMILES: C8, C23, C3, O13, C22, C9, C16, C17, C7, C26, C21, C25, C28, N10, O29, O5

---

atom x y z
H1 -2.06 0.37 -0.24
C2 1.88 -0.34 0.86
C3 -1.00 0.41 -2.05
C4 -0.26 -0.84 -0.04
H5 -0.93 1.39 1.28
H6 -0.22 0.23 2.43
H7 0.67 1.68 1.93
H8 1.79 -1.09 1.66
H9 -0.67 -1.46 0.77
C10 0.00 0.91 1.59
C11 -0.64 0.97 -3.05
C12 -1.42 -0.28 -0.85
H13 2.36 -0.82 0.00
H14 -0.32 1.47 -3.94
N15 0.60 0.21 0.46
H16 0.31 -1.49 -0.69
H17 2.53 0.46 1.21
Br18 -2.60 -1.77 -1.33

Bonds of each atom but hydrogen, with their lengths:
C2: H8 1.10, H13 1.10, N15 1.45, H17 1.09
C3: C11 1.20, C12 1.45
C4: H9 1.10, C12 1.52, N15 1.45, H16 1.08
C10: H5 1.09, H6 1.10, H7 1.08, N15 1.46
C11: C3 1.20, H14 1.07
C12: H1 1.10, C3 1.45, C4 1.52, Br18 1.96
N15: C2 1.45, C4 1.45, C10 1.46
Br18: C12 1.96

Triple bond: C3#C11

SMILES: C#C[C@@H](Br)CN(C)C

Atoms in the order of the SMILES: C11, C3, C12, Br18, C4, N15, C10, C2